**Heats of reaction, computed (isolated molecules, 298.15 K, ±3 kJ/mol)**

{"reaction": "O=C1CC(B(O)O)CO1 + ClCl = O=C1CC(B(O)O)C(Cl)O1 + Cl", "type": "chlorination of a saturated carbon", "reaction_enthalpy_kj_per_mol": -136.5, "gibbs_energy_of_reaction_kj_per_mol": -132.2, "log10_k": 23.2}
{"reaction": "O=C1CC(B(O)O)CO1 + ClCl = O=C1CC(Cl)(B(O)O)CO1 + Cl", "type": "chlorination of a saturated carbon", "reaction_enthalpy_kj_per_mol": -132.9, "gibbs_energy_of_reaction_kj_per_mol": -128.7, "log10_k": 22.5}
{"reaction": "O=C1CC(Br)CO1 + ClCl = O=C1CC(Br)C(Cl)O1 + Cl", "type": "chlorination of a saturated carbon", "reaction_enthalpy_kj_per_mol": -129.9, "gibbs_energy_of_reaction_kj_per_mol": -127.1, "log10_k": 22.3}
{"reaction": "O=C1CC(Br)CO1 + ClCl = O=C1OCC(Br)C1Cl + Cl", "type": "chlorination of a saturated carbon", "reaction_enthalpy_kj_per_mol": -105.5, "gibbs_energy_of_reaction_kj_per_mol": -102.7, "log10_k": 18.0}
{"reaction": "O=C1CC(C(F)F)CO1 + ClCl = O=C1OCC(C(F)F)C1Cl + Cl", "type": "chlorination of a saturated carbon", "reaction_enthalpy_kj_per_mol": -102.5, "gibbs_energy_of_reaction_kj_per_mol": -100.3, "log10_k": 17.6}
{"reaction": "O=C1CC(C(F)F)CO1 + C = CC1COC(=O)C1 + FCF", "type": "exchange of groups with methane", "reaction_enthalpy_kj_per_mol": 30.0, "gibbs_energy_of_reaction_kj_per_mol": 23.1, "log10_k": -4.0}
{"reaction": "O=C1CC(C2CC2)CO1 + ClCl = O=C1OCC(C2CC2)C1Cl + Cl", "type": "chlorination of a saturated carbon", "reaction_enthalpy_kj_per_mol": -108.7, "gibbs_energy_of_reaction_kj_per_mol": -106.3, "log10_k": 18.6}
{"reaction": "O=C1CC(C2CC2)CO1 + ClCl = O=C1CC(C2CC2)C(Cl)O1 + Cl", "type": "chlorination of a saturated carbon", "reaction_enthalpy_kj_per_mol": -133.6, "gibbs_energy_of_reaction_kj_per_mol": -131.1, "log10_k": 23.0}